Computed bond lengths and angles of N/C=N\OC(=O)Cc1ccc(Cl)cc1 (isolated molecules, atoms numbered as in the SMILES, hydrogens last)

bond	length (Å)
N1-C2	1.354
C2=N3	1.285
N3-O4	1.430
O4-C5	1.362
C5=O6	1.199
C5-C7	1.508
C7-C8	1.512
C8:C9	1.395
C9:C10	1.389
C10:C11	1.388
C11-Cl12	1.733
C11:C13	1.387
C13:C14	1.390
C14:C8	1.392
N1-H15	1.001
N1-H16	1.004
C2-H17	1.080
C7-H18	1.088
C7-H19	1.085
C9-H20	1.082
C10-H21	1.080
C13-H22	1.080
C14-H23	1.081

angle	value (degrees)
N1-C2-N3	127.2
C2-N3-O4	107.1
N3-O4-C5	114.4
O4-C5-O6	117.3
O4-C5-C7	118.4
O6-C5-C7	124.3
C5-C7-C8	110.4
C7-C8-C9	120.0
C7-C8-C14	121.1
C9-C8-C14	119.0
C8-C9-C10	120.9
C9-C10-C11	119.1
C10-C11-Cl12	119.4
C10-C11-C13	121.1